## Heats of reaction (calculated, gas phase, 298.15 K, from a machine-learned potential, ±0.9 kcal/mol)

{"reaction": "CC(=O)CC(=O)OC(=O)Cc1ccc(N)cc1 + chlorine, ClCl → CC(=O)CC(=O)OC(=O)Cc1ccc(N)cc1Cl + hydrogen chloride, Cl", "type": "chlorination of the aromatic ring", "reaction_enthalpy_kcal_per_mol": -30.8, "delta_g_kcal_per_mol": -29.7}
{"reaction": "CC(=O)CC(=O)OC(=O)Cc1ccc(N)cc1 + hydrogen, [H][H] → CC(O)CC(=O)OC(=O)Cc1ccc(N)cc1", "type": "hydrogenation of the C=O bond", "reaction_enthalpy_kcal_per_mol": -15.5, "delta_g_kcal_per_mol": -6.6}